Tautomers (calculated, isolated molecules, 298.15 K, from a machine-learned potential, ±2 kJ/mol)

tautomer A	tautomer B	ΔH (A to B) (kJ/mol)	ΔG (A to B) (kJ/mol)
C=C(O)Oc1nccc(CN)n1	CC(=O)Oc1nccc(CN)n1	-87	-92
C=C(O)Oc1nccc(S(C)(=O)=O)n1	CC(=O)Oc1nccc(S(C)(=O)=O)n1	-91	-95